Proton affinities (calculated, gas phase, 298.15 K, from a machine-learned potential, ±0.5 kcal/mol):

CC(CN)OC(=O)CC1CO1:

ion formed: atom | proton affinity (kcal/mol)
CC(C[NH3+])OC(=O)CC1CO1: N | 231.9

O=C1CC(Br)CN1:

[OH+]=C1CC(Br)CN1: O | 208.5

O=C(CCF)ON=COc1ccccc1:

O=C(CCF)O[NH+]=COc1ccccc1: N | 214.4
[OH+]=C(CCF)ON=COc1ccccc1: O | 208.0
O=C(CCF)[OH+]N=COc1ccccc1: O | 185.3
O=C(CCF)ON=C[OH+]c1ccccc1: O | 176.6